Geometry and vibrations, calculated (gas phase, Å, at the energy minimum)

**O=C([C@H]1CCCCN1)[C@@]12CCN[C@@H]1COCC2, C13H22N2O2**

39
C13H22N2O2
H -1.37 -0.38 -3.83
H 2.21 0.07 4.06
H -2.94 0.22 -2.26
H 0.46 1.32 -3.79
H -1.01 -2.09 -4.08
H -1.10 1.49 -2.08
H 1.92 -0.82 -2.57
C -2.81 -0.74 -1.74
H 0.22 1.76 -0.95
H 0.86 -1.48 2.44
H -2.11 0.19 0.07
N 1.07 -0.56 -3.05
O -2.41 -1.72 -2.67
H -0.13 -0.59 4.55
H 0.27 -2.22 -2.05
C 1.73 1.69 2.73
C -0.38 -0.34 -1.16
H -1.80 -1.54 -0.05
H -0.86 -1.17 2.22
O 1.59 -1.29 -0.15
H -0.73 0.82 3.69
H 1.80 1.38 -2.67
C -1.80 -0.60 -0.61
H -3.77 -1.04 -1.35
C 0.64 -0.55 -0.04
H 2.70 2.16 2.84
H 1.37 1.41 4.84
C 1.41 0.81 3.93
C 0.09 0.08 3.72
C 0.11 -0.69 2.40
H 0.99 2.49 2.67
H 2.48 0.31 1.42
N 1.72 0.98 1.45
C 0.85 0.89 -2.87
C -1.22 -1.34 -3.32
C 0.47 0.25 1.24
C -0.04 -1.23 -2.36
H -0.33 0.99 1.13
C -0.16 1.08 -1.72

Frequencies (harmonic, cm-1): 33, 51, 74, 76, 132, 160, 185, 198, 202, 239, 252, 296, 314, 357, 388, 403, 423, 448, 459, 487, 539, 558, 608, 682, 719, 771, 792, 799, 805, 825, 850, 860, 868, 894, 919, 933, 940, 946, 958, 981, 1007, 1014, 1018, 1052, 1065, 1075, 1079, 1108, 1136, 1145, 1153, 1163, 1168, 1176, 1188, 1204, 1238, 1243, 1253, 1268, 1289, 1296, 1307, 1315, 1324, 1331, 1340, 1356, 1368, 1370, 1374, 1386, 1388, 1393, 1396, 1401, 1425, 1475, 1477, 1481, 1490, 1493, 1497, 1499, 1502, 1506, 1515, 1528, 1752, 2985, 2988, 3017, 3018, 3025, 3026, 3030, 3038, 3053, 3061, 3076, 3077, 3078, 3084, 3091, 3095, 3096, 3106, 3115, 3124, 3497, 3548
Zero-point energy: 9.527 eV
Entropy at 298.15 K (vibrations below 60 cm^-1 counted as 60): 513.5 J/(mol K)
Rotational constants (GHz): 0.958, 0.295, 0.260

**O=C([C@H]1CCCCSC1)N1CCCCC1, C12H21NOS**

36
C12H21NOS
C 3.93 -0.68 -0.27
H -2.31 -2.54 -0.16
H -5.23 0.49 0.42
H -0.28 -1.38 -0.17
H -2.53 -1.29 -1.37
C -4.46 0.11 -0.25
H 2.31 0.86 -1.93
C 0.33 1.13 0.59
H 0.84 -0.08 -1.70
H -1.75 2.61 0.26
H 3.31 2.00 0.05
O 0.24 1.67 1.69
H 2.07 -1.75 -0.38
C 2.76 1.31 0.70
C -0.92 0.66 -0.13
C 1.78 0.19 -1.24
H 4.51 -1.58 -0.05
H 2.46 1.84 1.60
H -4.96 -0.28 -1.14
H 2.85 -1.54 -1.94
H -2.41 1.38 1.30
H -4.37 -1.84 0.55
N 1.54 0.91 0.00
C -1.13 -0.82 0.21
H -3.42 -0.69 1.44
C -2.42 -1.47 -0.30
C -3.68 -1.00 0.43
H -1.10 -0.92 1.30
H -0.81 0.77 -1.21
H 3.10 -0.54 1.71
S -3.48 1.50 -0.87
C 3.63 0.10 1.00
H 4.54 -0.06 -0.93
C 2.64 -1.05 -0.99
C -2.08 1.57 0.28
H 4.55 0.43 1.48

Frequencies (harmonic, cm-1): 40, 46, 52, 70, 120, 159, 185, 210, 222, 258, 267, 302, 322, 357, 387, 413, 433, 457, 465, 497, 552, 630, 672, 708, 752, 796, 809, 820, 827, 836, 864, 868, 903, 915, 955, 970, 987, 995, 1026, 1043, 1051, 1054, 1089, 1117, 1127, 1148, 1161, 1171, 1190, 1212, 1228, 1238, 1270, 1275, 1290, 1295, 1304, 1320, 1326, 1341, 1360, 1372, 1381, 1386, 1389, 1395, 1396, 1400, 1409, 1464, 1482, 1484, 1487, 1489, 1491, 1491, 1496, 1501, 1508, 1514, 1697, 3004, 3010, 3020, 3020, 3030, 3032, 3034, 3037, 3049, 3057, 3069, 3073, 3078, 3080, 3082, 3086, 3092, 3100, 3132, 3151, 3154
Zero-point energy: 8.765 eV
Entropy at 298.15 K (vibrations below 60 cm^-1 counted as 60): 508.4 J/(mol K)
Rotational constants (GHz): 1.188, 0.272, 0.251

**O=C([C@H]1CCCN1)[C@H]([C@@H]1CCCCSC1)[N+](=O)[O-], C12H20N2O3S**

38
C12H20N2O3S
H 1.33 -0.87 0.65
C 2.54 3.40 0.90
N 2.90 1.14 0.46
H 0.34 -2.33 -0.84
O -0.18 0.95 -1.40
H -2.85 -3.14 -2.46
H -4.75 -1.89 -1.28
C -2.09 -0.32 0.64
H 2.34 1.38 -1.59
C 0.45 -0.24 0.59
H 4.06 2.16 1.89
C -2.96 -3.10 -1.37
H 2.95 4.41 0.90
O 0.08 1.67 1.86
H -0.74 -1.80 1.37
C 1.96 1.56 -0.58
H 2.18 3.61 -1.22
H 4.43 2.61 0.22
C 0.64 0.79 -0.53
C 3.62 2.33 0.91
C -1.59 -3.25 -0.71
H 3.53 0.43 0.13
H 1.90 3.28 1.78
H -2.18 0.40 -0.17
S -3.61 -1.30 0.70
C 1.76 3.08 -0.37
H -3.58 -3.94 -1.08
O 0.71 -0.13 2.90
C -3.69 -1.80 -1.04
H -2.09 0.23 1.58
H -0.91 -1.41 -1.65
H -1.08 -4.08 -1.21
H -1.73 -3.55 0.33
H 0.70 3.34 -0.30
C -0.80 -1.13 0.50
H -3.30 -0.96 -1.62
N 0.43 0.49 1.89
C -0.70 -2.01 -0.76

Frequencies (harmonic, cm-1): 34, 40, 56, 75, 77, 110, 136, 150, 152, 169, 179, 232, 246, 253, 274, 279, 325, 348, 394, 411, 424, 504, 515, 560, 576, 632, 651, 688, 720, 746, 769, 795, 813, 841, 855, 874, 882, 904, 916, 932, 942, 959, 971, 988, 998, 1017, 1062, 1068, 1082, 1106, 1119, 1132, 1146, 1175, 1175, 1199, 1217, 1225, 1232, 1261, 1270, 1271, 1281, 1295, 1309, 1322, 1330, 1333, 1345, 1356, 1367, 1386, 1387, 1390, 1399, 1405, 1412, 1450, 1466, 1472, 1488, 1497, 1500, 1506, 1508, 1532, 1608, 1775, 2983, 3004, 3022, 3024, 3033, 3044, 3051, 3062, 3072, 3078, 3083, 3085, 3092, 3101, 3106, 3109, 3124, 3131, 3144, 3546
Zero-point energy: 8.813 eV
Entropy at 298.15 K (vibrations below 60 cm^-1 counted as 60): 564.3 J/(mol K)
Rotational constants (GHz): 0.843, 0.214, 0.204